Enthalpies of homolysis (calculated, isolated molecules, 298.15 K, from a machine-learned potential, ±0.02 eV)

OCc1nncnc1F

bond	radicals formed	enthalpy of homolysis (eV)
C-F	OCc1[c]ncnn1 + fluorine atom ([F])	5.353
C-H	OCc1nn[c]nc1F + hydrogen atom ([H])	4.848
O-H	[O]Cc1nncnc1F + hydrogen atom ([H])	4.693
C-C	[CH2]O + Fc1[c]nncn1	4.311
C-O	hydroxyl radical ([OH]) + [CH2]c1nncnc1F	3.609
C-H	O[CH]c1nncnc1F + hydrogen atom ([H])	3.402

OCc1nncs1

bond	radicals formed	enthalpy of homolysis (eV)
C-H	OCc1nn[c]s1 + hydrogen atom ([H])	4.945
O-H	[O]Cc1nncs1 + hydrogen atom ([H])	4.603
C-C	[CH2]O + [c]1nncs1	4.447
C-H	O[CH]c1nncs1 + hydrogen atom ([H])	3.675
C-O	hydroxyl radical ([OH]) + [CH2]c1nncs1	3.571

OCc1nnon1

bond	radicals formed	enthalpy of homolysis (eV)
C-C	[CH2]O + [c]1nnon1	4.809
O-H	[O]Cc1nnon1 + hydrogen atom ([H])	4.656
C-H	O[CH]c1nnon1 + hydrogen atom ([H])	3.609
C-O	hydroxyl radical ([OH]) + [CH2]c1nnon1	3.593

OCc1nnsn1

bond	radicals formed	enthalpy of homolysis (eV)
O-H	[O]Cc1nnsn1 + hydrogen atom ([H])	4.661
C-C	[CH2]O + [c]1nnsn1	4.556
C-O	hydroxyl radical ([OH]) + [CH2]c1nnsn1	3.595
C-H	O[CH]c1nnsn1 + hydrogen atom ([H])	3.518

OCc1nsnc1F

bond	radicals formed	enthalpy of homolysis (eV)
C-F	OCc1[c]nsn1 + fluorine atom ([F])	5.443
O-H	[O]Cc1nsnc1F + hydrogen atom ([H])	4.650
C-C	[CH2]O + Fc1[c]nsn1	4.455
C-O	hydroxyl radical ([OH]) + [CH2]c1nsnc1F	3.537
C-H	O[CH]c1nsnc1F + hydrogen atom ([H])	3.457

OCn1ccnc1

bond	radicals formed	enthalpy of homolysis (eV)
C-H	OCn1[c]cnc1 + hydrogen atom ([H])	5.214
C-H	OCn1c[c]nc1 + hydrogen atom ([H])	5.090
C-H	OCn1[c]ncc1 + hydrogen atom ([H])	5.056
O-H	[O]Cn1ccnc1 + hydrogen atom ([H])	4.631
C-H	O[CH]n1ccnc1 + hydrogen atom ([H])	4.114
C-O	hydroxyl radical ([OH]) + [CH2]n1ccnc1	3.934
C-N	[CH2]O + C1=CN=C[N]1	3.503

OCn1ccnc1F

bond	radicals formed	enthalpy of homolysis (eV)
C-F	OCn1[c]ncc1 + fluorine atom ([F])	5.606
C-H	OCn1[c]cnc1F + hydrogen atom ([H])	5.245
C-H	OCn1c[c]nc1F + hydrogen atom ([H])	5.130
O-H	[O]Cn1ccnc1F + hydrogen atom ([H])	4.639
C-H	O[CH]n1ccnc1F + hydrogen atom ([H])	4.128
C-O	hydroxyl radical ([OH]) + [CH2]n1ccnc1F	3.951
C-N	[CH2]O + FC1=NC=C[N]1	3.245

OCn1ncnc1F

bond	radicals formed	enthalpy of homolysis (eV)
C-F	OCn1[c]ncn1 + fluorine atom ([F])	5.633
C-H	OCn1n[c]nc1F + hydrogen atom ([H])	5.153
O-H	[O]Cn1ncnc1F + hydrogen atom ([H])	4.678
C-H	O[CH]n1ncnc1F + hydrogen atom ([H])	4.061
C-O	hydroxyl radical ([OH]) + [CH2]n1ncnc1F	3.989
C-N	[CH2]O + FC1=NC=N[N]1	3.943